# Conformers, computed (gas phase, atoms numbered as in the SMILES, hydrogens last, machine-learned potential, ±0.4 kJ/mol)

## C=CC1([C@@H](C/N=C/[C@]23CCC[C@H]2NCS3)CNC(C)=O)CCCC1

conformer: shape | energy above the lowest (kJ/mol)
- 1: C1-C2-C3-C4 112°; C2-C3-C4-C5 -68°; C3-C4-C5-N6 171°; C4-C5-N6-C7 115°; N6-C7-C8-C9 -4° | 0.0
- 2: C1-C2-C3-C4 103°; C2-C3-C4-C5 158°; C3-C4-C5-N6 65°; C4-C5-N6-C7 -127°; N6-C7-C8-C9 125°; hydrogen bond N17-H···N6 2.16 Å | 0.8
- 3: C1-C2-C3-C4 119°; C2-C3-C4-C5 -91°; C3-C4-C5-N6 64°; C4-C5-N6-C7 -131°; N6-C7-C8-C9 119°; hydrogen bond N17-H···N6 2.06 Å | 2.9
- 4: C1-C2-C3-C4 -114°; C2-C3-C4-C5 -59°; C3-C4-C5-N6 -155°; C4-C5-N6-C7 -120°; N6-C7-C8-C9 35°; hydrogen bond N13-H···O20 2.11 Å | 11.6
- 5: C1-C2-C3-C4 130°; C2-C3-C4-C5 152°; C3-C4-C5-N6 58°; C4-C5-N6-C7 120°; N6-C7-C8-C9 120° | 16.6

## Fc1nc(C(F)(F)F)n(C#C/N=N/[C@@H]2CC[C@@H]3CCCS[C@@H]3C2)n1

- 1: N3-C4-C5-F6 118°; N12-N13-C14-C15 -125° | 0.0
- 2: N3-C4-C5-F6 -1°; N12-N13-C14-C15 -120° | 1.4
- 3: N3-C4-C5-F6 121°; N12-N13-C14-C15 -127° | 2.0
- 4: N3-C4-C5-F6 -119°; N12-N13-C14-C15 -117° | 3.5
- 5: N3-C4-C5-F6 1°; N12-N13-C14-C15 72° | 7.0

## Fc1nc(C(F)(F)F)n(C#C/N=N/[C@@H]2CC[C@H]3CCCS[C@@H]3C2)n1

- 1: N3-C4-C5-F6 0°; N12-N13-C14-C15 -124° | 0.0
- 2: N3-C4-C5-F6 120°; N12-N13-C14-C15 -120° | 0.5

## C(=N/c1ncc[nH]1)/[C@@H]1CCc2nncnc2SC1

- 1: C1-N2-C3-N4 -11°; N2-C1-C8-C9 -155° | 0.0
- 2: C1-N2-C3-N4 14°; N2-C1-C8-C9 -89° | 0.4
- 3: C1-N2-C3-N4 14°; N2-C1-C8-C9 -89° | 2.4
- 4: C1-N2-C3-N4 -15°; N2-C1-C8-C9 -154° | 2.4
- 5: C1-N2-C3-N4 13°; N2-C1-C8-C9 -87° | 5.3

## C(=N\c1ncc[nH]1)/[C@@H]1CCc2nncnc2SC1

- 1: C1-N2-C3-N4 1°; N2-C1-C8-C9 114° | 0.0
- 2: C1-N2-C3-N4 -5°; N2-C1-C8-C9 129° | 0.1
- 3: C1-N2-C3-N4 -1°; N2-C1-C8-C9 123° | 0.5
- 4: C1-N2-C3-N4 1°; N2-C1-C8-C9 -120° | 4.4

## O=C(O)c1cocc1F

- 1: O1-C2-O3-H10 0°; O1-C2-C4-C5 -1° | 0.0
- 2: O1-C2-O3-H10 -180°; O1-C2-C4-C5 0° | 11.7
- 3: O1-C2-O3-H10 -170°; O1-C2-C4-C5 -153° | 28.7